Calculated forces (eV/Å, ±0.009) and positions (Å), distorted molecules. Atoms in the order of the SMILES, hydrogens last

**C=C(CO/C=C\CO)c1ccc(C#N)cc1**

Energy above the relaxed shape: 1.838 eV

29
forces, positions
C -0.032 -0.007 0.018 1.359 2.110 -1.844
C 0.035 0.012 -0.015 0.355 1.616 -1.111
C -0.002 -0.010 0.014 -0.471 2.531 -0.244
O -0.004 0.009 -0.019 -0.680 1.997 1.056
C 0.014 -0.028 0.034 0.485 1.823 1.753
C -0.040 0.030 -0.025 0.688 0.771 2.545
C 0.028 -0.002 0.013 -0.262 -0.377 2.677
O 0.005 -0.001 -0.023 0.313 -1.585 2.188
C 0.012 0.022 -0.008 0.002 0.180 -1.122
C -0.030 -0.009 0.002 -1.316 -0.240 -0.916
C -0.145 0.113 0.035 -1.649 -1.585 -0.947
C -0.098 -0.411 -0.015 -0.659 -2.541 -1.172
C -2.819 -11.532 -0.391 -0.999 -3.934 -1.204
N 2.888 11.814 0.399 -1.329 -5.283 -1.250
C 0.192 0.063 -0.035 0.667 -2.141 -1.355
C -0.022 -0.054 0.014 0.988 -0.793 -1.324
H 0.006 0.001 -0.002 1.925 1.493 -2.527
H 0.000 -0.009 -0.003 1.616 3.160 -1.792
H 0.005 -0.002 0.001 0.015 3.509 -0.183
H -0.013 0.004 -0.003 -1.468 2.674 -0.658
H 0.002 0.003 -0.001 1.217 2.616 1.636
H 0.016 -0.005 0.006 1.615 0.731 3.099
H -0.002 0.003 -0.007 -0.487 -0.568 3.724
H -0.013 0.003 -0.008 -1.196 -0.152 2.161
H 0.001 -0.002 0.025 0.525 -1.446 1.261
H 0.004 -0.010 0.002 -2.092 0.488 -0.728
H 0.012 -0.001 -0.002 -2.670 -1.900 -0.791
H -0.019 0.005 0.006 1.435 -2.886 -1.507
H 0.020 0.002 -0.008 2.019 -0.491 -1.432

**C=C(C)NC(=S)NCCO**

Energy above the relaxed shape: 1.696 eV

22
forces, positions
C -0.091 3.556 0.063 -2.216 -0.899 -0.362
C -9.611 -3.796 4.398 -1.085 -1.411 -0.959
C -1.409 -1.715 -3.081 -1.080 -2.897 -1.097
N 8.234 3.097 -4.608 -0.117 -0.768 -1.386
C 0.509 1.471 0.849 0.526 0.396 -1.045
S -0.609 -0.702 -0.127 1.835 1.022 -1.908
N -1.569 -1.367 -0.639 0.095 1.000 0.079
C 2.625 -0.136 0.230 0.625 2.206 0.614
C -1.500 -0.342 -2.979 1.768 1.810 1.621
O -0.822 -0.133 0.514 1.176 1.116 2.656
H 0.756 -2.633 -0.484 -2.395 0.279 -0.232
H 0.716 -0.729 -0.088 -3.135 -1.390 -0.060
H 1.347 1.249 0.081 -2.065 -3.432 -0.859
H 0.548 -0.387 0.048 -0.295 -3.333 -0.513
H 0.352 0.605 2.421 -0.980 -3.190 -2.259
H -0.361 0.465 0.730 0.426 -1.229 -2.138
H 0.652 0.810 -0.360 -0.598 0.455 0.623
H -1.202 0.460 0.894 -0.119 2.765 1.098
H -0.306 -0.970 0.260 1.052 2.889 -0.157
H 1.107 1.562 0.953 2.228 2.702 1.887
H 0.117 0.079 0.331 2.442 1.193 1.012
H 0.519 -0.448 0.590 1.860 0.715 3.164

**CP(C)[C@H](C=O)CC(F)F**

Energy above the relaxed shape: 4.431 eV

21
forces, positions
C -1.235 -4.709 4.219 -0.943 1.804 -1.054
P 1.152 -1.368 3.525 0.547 0.852 -1.447
C -6.902 2.527 5.340 0.037 -0.309 -2.736
C -2.852 -0.959 -1.841 0.574 -0.432 0.212
C 0.484 6.822 2.570 -0.808 -1.271 0.238
O 1.475 -0.891 0.132 -1.834 -0.819 0.765
C 5.612 0.381 0.869 0.699 0.341 1.466
C -8.653 -3.276 -5.990 0.993 -0.586 2.713
F 2.265 3.232 5.470 1.250 0.047 3.722
F 2.025 -0.834 -0.161 1.835 -1.548 2.433
H -1.452 3.077 -3.706 -0.960 2.325 -1.887
H 1.137 1.022 -1.543 -1.833 1.121 -0.731
H 0.796 1.012 0.260 -0.876 2.350 -0.141
H 5.099 -6.098 0.018 0.618 -1.043 -2.696
H -0.148 2.403 -4.951 0.186 0.263 -3.508
H 1.203 0.857 -1.446 -0.999 -0.698 -2.420
H 0.333 0.284 0.657 1.347 -1.137 -0.102
H -0.355 -4.270 -3.732 -0.930 -1.866 -0.527
H -0.814 0.143 0.191 -0.051 1.068 1.665
H -2.273 -1.034 0.300 1.742 0.960 1.356
H 3.102 1.682 -0.180 -0.168 -1.228 2.879